Isomers of C5H7NO2S (computed, isolated molecules, 298.15 K, ±0.19 kcal/mol):

| isomer | enthalpy above the lowest of these (kcal/mol) |
| --- | --- |
| C[S@](=O)/C=C(/O)CC#N | 9.3 |
| C[S@](=O)/C=C(\O)CC#N | 0.0 |